Calculated enthalpies of homolysis (isolated molecules, 298.15 K, some bonds left out, from a machine-learned potential, ±2 kJ/mol)

CC(=O)NC(C)(C)CC=O

bond: radicals formed | enthalpy of homolysis (kJ/mol)
C-C: C[C](C)NC(C)=O + [CH2]C=O | 328.0
C-C: C[C](CC=O)NC(C)=O + [CH3] | 354.7
C-C: [CH2]C(C)(C)NC(C)=O + [CH]=O | 359.2
C-C: [CH3] + CC(C)(CC=O)N[C]=O | 368.5
C-H: CC(=O)NC(C)(C)C[C]=O + [H] | 372.4
C-H: CC(=O)NC(C)(C)[CH]C=O + [H] | 385.6
C-N: CC([NH])=O + C[C](C)CC=O | 395.5
C-N: C[C]=O + CC(C)([NH])CC=O | 404.6
C-H: [CH2]C(=O)NC(C)(C)CC=O + [H] | 416.6
C-H: [CH2]C(C)(CC=O)NC(C)=O + [H] | 432.8

CCC1CC(C(=O)OC)CCC1=O

C-C: [CH2]C + COC(=O)C1C[CH]C(=O)CC1 | 337.7
C-O: CCC1CC(C([O])=O)CCC1=O + [CH3] | 366.4
C-H: CC[C]1CC(C(=O)OC)CCC1=O + [H] | 368.0
C-C: [CH3] + [CH2]C1CC(C(=O)OC)CCC1=O | 375.7
C-H: CCC1C[C](C(=O)OC)CCC1=O + [H] | 383.4
C-H: CCC1CC(C(=O)OC)C[CH]C1=O + [H] | 384.8
C-C: CCC1C[CH]CCC1=O + CO[C]=O | 387.4
C-H: C[CH]C1CC(C(=O)OC)CCC1=O + [H] | 414.7
C-H: CCC1[CH]C(C(=O)OC)CCC1=O + [H] | 416.0
C-H: CCC1CC(C(=O)OC)[CH]CC1=O + [H] | 416.6
C-H: [CH2]OC(=O)C1CCC(=O)C(CC)C1 + [H] | 417.5
C-O: CCC1CC([C]=O)CCC1=O + C[O] | 420.1
C-H: [CH2]CC1CC(C(=O)OC)CCC1=O + [H] | 423.3

CSCC(=O)OC(=O)CP(C)C

C-S: C[S] + [CH2]C(=O)OC(=O)CP(C)C | 287.3
C-P: [CH2]C(=O)OC(=O)CSC + C[P]C | 299.2
C-S: [CH3] + CP(C)CC(=O)OC(=O)C[S] | 317.1
C-P: C[P]CC(=O)OC(=O)CSC + [CH3] | 317.8
C-C: [CH2]SC + CP(C)CC(=O)O[C]=O | 345.0
C-H: CS[CH]C(=O)OC(=O)CP(C)C + [H] | 355.7
C-C: CSCC(=O)O[C]=O + [CH2]P(C)C | 369.2
C-O: CSCC([O])=O + CP(C)C[C]=O | 370.4
C-O: CSC[C]=O + CP(C)CC([O])=O | 377.1
C-H: CSCC(=O)OC(=O)[CH]P(C)C + [H] | 381.0
C-H: [CH2]SCC(=O)OC(=O)CP(C)C + [H] | 401.2
C-H: [CH2]P(C)CC(=O)OC(=O)CSC + [H] | 411.8